Bonds broken and formed, computed (isolated molecules, 298.15 K, bond dissociation enthalpies in kcal/mol, ±0.5 kcal/mol):

N#CC1CN(C(=O)O)CCO1 + S → O=C(O)N1CCOC(S)C1 + C#N; broken C-C in N#CC1CN(C(=O)O)CCO1 114.2, S-H in S 90.9; formed C-S in O=C(O)N1CCOC(S)C1 73.2, C-H in C#N 126.3; ΔH 205.1 - 199.5 = 5.6 kcal/mol